Tautomeric equilibria, computed (isolated molecules, 298.15 K, ±3 kJ/mol):

{"tautomer_a": "N#Cc1cc(C2CC2)nc(Cc2ccccc2)n1", "tautomer_b": "N#CC1=CC(C2CC2)=NC(=Cc2ccccc2)N1", "delta_h_a_to_b_kj_per_mol": 86, "delta_g_a_to_b_kj_per_mol": 83}
{"tautomer_a": "N#Cc1cc(C2CC2)nc(Cc2ccccc2)n1", "tautomer_b": "N#CC1=NC(=Cc2ccccc2)NC(C2CC2)=C1", "delta_h_a_to_b_kj_per_mol": 85, "delta_g_a_to_b_kj_per_mol": 84}
{"tautomer_a": "CN(C)c1ncc(S)cn1", "tautomer_b": "CN(C)C1=NCC(=S)C=N1", "delta_h_a_to_b_kj_per_mol": 116, "delta_g_a_to_b_kj_per_mol": 120}
{"tautomer_a": "CC(=O)OCNC(=O)C(N)OC(C)=O", "tautomer_b": "C=C(O)OC(N)=C(O)NCOC(C)=O", "delta_h_a_to_b_kj_per_mol": 203, "delta_g_a_to_b_kj_per_mol": 209}
{"tautomer_a": "CC(=O)OCNC(=O)C(N)OC(C)=O", "tautomer_b": "C=C(O)OC(N)C(O)=NCOC(C)=O", "delta_h_a_to_b_kj_per_mol": 165, "delta_g_a_to_b_kj_per_mol": 170}
{"tautomer_a": "CC(=O)OCNC(=O)C(N)OC(C)=O", "tautomer_b": "C=C(O)OCNC(O)=C(N)OC(=C)O", "delta_h_a_to_b_kj_per_mol": 327, "delta_g_a_to_b_kj_per_mol": 333}
{"tautomer_a": "CC(=O)OCNC(=O)C(N)OC(C)=O", "tautomer_b": "C=C(O)OCNC(O)C(=N)OC(C)=O", "delta_h_a_to_b_kj_per_mol": 184, "delta_g_a_to_b_kj_per_mol": 191}
{"tautomer_a": "CC(C)(C)c1cc(C2CCC2)[nH]n1", "tautomer_b": "CC(C)(C)c1cc(C2CCC2)n[nH]1", "delta_h_a_to_b_kj_per_mol": -1, "delta_g_a_to_b_kj_per_mol": -1}
{"tautomer_a": "CC(=O)Nc1cc(P(C)C)no1", "tautomer_b": "C=C(O)Nc1cc(P(C)C)no1", "delta_h_a_to_b_kj_per_mol": 99, "delta_g_a_to_b_kj_per_mol": 101}
{"tautomer_a": "CC(=O)Nc1cc(P(C)C)no1", "tautomer_b": "CC(=O)N=C1CC(P(C)C)=NO1", "delta_h_a_to_b_kj_per_mol": 56, "delta_g_a_to_b_kj_per_mol": 59}
{"tautomer_a": "CC(=O)Nc1cc(P(C)C)no1", "tautomer_b": "CC(=O)N=c1cc(P(C)C)[nH]o1", "delta_h_a_to_b_kj_per_mol": 82, "delta_g_a_to_b_kj_per_mol": 84}
{"tautomer_a": "CC(=O)Nc1cc(P(C)C)no1", "tautomer_b": "CC(O)=Nc1cc(P(C)C)no1", "delta_h_a_to_b_kj_per_mol": 33, "delta_g_a_to_b_kj_per_mol": 37}
{"tautomer_a": "NC(=O)C1C=CC=CC=C1", "tautomer_b": "NC(O)=C1C=CC=CC=C1", "delta_h_a_to_b_kj_per_mol": 73, "delta_g_a_to_b_kj_per_mol": 74}
{"tautomer_a": "NC(=O)C1C=CC=CC=C1", "tautomer_b": "N=C(O)C1C=CC=CC=C1", "delta_h_a_to_b_kj_per_mol": 52, "delta_g_a_to_b_kj_per_mol": 55}
{"tautomer_a": "NC(=O)C1C=CC=CC=C1", "tautomer_b": "N=C(O)C1=CC=CCC=C1", "delta_h_a_to_b_kj_per_mol": 37, "delta_g_a_to_b_kj_per_mol": 40}
{"tautomer_a": "NC(=O)C1C=CC=CC=C1", "tautomer_b": "NC(=O)C1=CC=CCC=C1", "delta_h_a_to_b_kj_per_mol": -10, "delta_g_a_to_b_kj_per_mol": -8}
{"tautomer_a": "CC(C)c1cccc(C(=O)NCBr)c1", "tautomer_b": "CC(C)c1cccc(C(O)=NCBr)c1", "delta_h_a_to_b_kj_per_mol": 50, "delta_g_a_to_b_kj_per_mol": 51}
{"tautomer_a": "CC(=O)Nc1nccc(C(C)(C)C)n1", "tautomer_b": "CC(=O)N=c1nc(C(C)(C)C)cc[nH]1", "delta_h_a_to_b_kj_per_mol": 47, "delta_g_a_to_b_kj_per_mol": 46}
{"tautomer_a": "CC(=O)Nc1nccc(C(C)(C)C)n1", "tautomer_b": "CC(O)=Nc1nccc(C(C)(C)C)n1", "delta_h_a_to_b_kj_per_mol": 33, "delta_g_a_to_b_kj_per_mol": 34}
{"tautomer_a": "CC(=O)Nc1nccc(C(C)(C)C)n1", "tautomer_b": "C=C(O)N=c1nccc(C(C)(C)C)[nH]1", "delta_h_a_to_b_kj_per_mol": 142, "delta_g_a_to_b_kj_per_mol": 143}
{"tautomer_a": "CC(=O)Nc1nccc(C(C)(C)C)n1", "tautomer_b": "C=C(O)Nc1nccc(C(C)(C)C)n1", "delta_h_a_to_b_kj_per_mol": 73, "delta_g_a_to_b_kj_per_mol": 74}
{"tautomer_a": "CCOB(O)n1nnc(N=CC2CC2[N+](=O)[O-])n1", "tautomer_b": "CCOB(O)n1nnc(N=CC2CC2=[N+]([O-])O)n1", "delta_h_a_to_b_kj_per_mol": 127, "delta_g_a_to_b_kj_per_mol": 124}
{"tautomer_a": "CCOB(O)n1nnc(N=CC2CC2[N+](=O)[O-])n1", "tautomer_b": "CCOB(O)n1nnc(NC=C2CC2[N+](=O)[O-])n1", "delta_h_a_to_b_kj_per_mol": 56, "delta_g_a_to_b_kj_per_mol": 54}
{"tautomer_a": "CCOB(O)n1nnc(N=CC2CC2[N+](=O)[O-])n1", "tautomer_b": "CCOB(O)n1nnc(=NC=C2CC2[N+](=O)[O-])[nH]1", "delta_h_a_to_b_kj_per_mol": 163, "delta_g_a_to_b_kj_per_mol": 161}
{"tautomer_a": "CCOB(O)n1nnc(N=CC2CC2[N+](=O)[O-])n1", "tautomer_b": "CCOB(O)n1nnc(NC=C2CC2=[N+]([O-])O)n1", "delta_h_a_to_b_kj_per_mol": 154, "delta_g_a_to_b_kj_per_mol": 150}
{"tautomer_a": "COC(=O)CC(=O)Nc1cccc(CO)c1", "tautomer_b": "COC(O)=CC(=O)Nc1cccc(CO)c1", "delta_h_a_to_b_kj_per_mol": 46, "delta_g_a_to_b_kj_per_mol": 49}
{"tautomer_a": "COC(=O)CC(=O)Nc1cccc(CO)c1", "tautomer_b": "COC(=O)CC(O)=Nc1cccc(CO)c1", "delta_h_a_to_b_kj_per_mol": 53, "delta_g_a_to_b_kj_per_mol": 55}
{"tautomer_a": "COC(=O)CC(=O)Nc1cccc(CO)c1", "tautomer_b": "COC(=O)C=C(O)Nc1cccc(CO)c1", "delta_h_a_to_b_kj_per_mol": 36, "delta_g_a_to_b_kj_per_mol": 39}
{"tautomer_a": "COC(=O)CC(=O)Nc1cccc(CO)c1", "tautomer_b": "COC(O)=CC(O)=Nc1cccc(CO)c1", "delta_h_a_to_b_kj_per_mol": 96, "delta_g_a_to_b_kj_per_mol": 99}
{"tautomer_a": "C#CCC(=O)C=CCCN", "tautomer_b": "C#CCC(O)=CC=CCN", "delta_h_a_to_b_kj_per_mol": 21, "delta_g_a_to_b_kj_per_mol": 26}
{"tautomer_a": "C#CCC(=O)C=CCCN", "tautomer_b": "C#CC=C(O)CC=CCN", "delta_h_a_to_b_kj_per_mol": 13, "delta_g_a_to_b_kj_per_mol": 19}
{"tautomer_a": "C#CCC(=O)C=CCCN", "tautomer_b": "C#CC=C(O)C=CCCN", "delta_h_a_to_b_kj_per_mol": 4, "delta_g_a_to_b_kj_per_mol": 4}
{"tautomer_a": "C#CCC(=O)C=CCCN", "tautomer_b": "C#CCC(=O)CC=CCN", "delta_h_a_to_b_kj_per_mol": 10, "delta_g_a_to_b_kj_per_mol": 8}